Proton affinities (calculated, gas phase, 298.15 K, ±2 kJ/mol)

C1=CC(c2ccccc2)OOC1:

ion formed,atom,proton affinity (kJ/mol)
C1=CC(c2ccccc2)[OH+]OC1,O,798.1
C1=CC(c2ccccc2)O[OH+]C1,O,788.6

C1=CC(c2ccncc2)OOC1:

ion formed,atom,proton affinity (kJ/mol)
C1=CC(c2cc[nH+]cc2)OOC1,N,953.3
C1=CC(c2ccncc2)[OH+]OC1,O,769.8
C1=CC(c2ccncc2)O[OH+]C1,O,759.4

C1=CCOOC1:

ion formed,atom,proton affinity (kJ/mol)
C1=CC[OH+]OC1,O,756.1

CC(=O)CC1C=CCOO1:

ion formed,atom,proton affinity (kJ/mol)
CC(=[OH+])CC1C=CCOO1,O,860.7